Relaxed molecules: calculated positions (Å); atoms in the order of the SMILES, hydrogens last

# N#C[C@@](N)(COc1ccccc1)OC(F)(F)F

{"atoms": ["N", "C", "C", "N", "C", "O", "C", "C", "C", "C", "C", "C", "O", "C", "F", "F", "F", "H", "H", "H", "H", "H", "H", "H", "H", "H"],
 "positions": [[-3.69, 1.68, 1.79], [-2.69, 1.59, 1.22], [-1.38, 1.45, 0.54], [-0.83, 2.73, 0.29], [-0.45, 0.67, 1.48], [0.86, 0.67, 0.95], [1.38, -0.49, 0.42], [2.76, -0.5, 0.29], [3.4, -1.6, -0.25], [2.66, -2.71, -0.66], [1.28, -2.69, -0.53], [0.62, -1.58, 0.0], [-1.51, 0.59, -0.63], [-2.51, 0.78, -1.5], [-3.64, 0.18, -1.12], [-2.15, 0.27, -2.66], [-2.81, 2.08, -1.68], [0.13, 2.63, -0.04], [-1.37, 3.27, -0.36], [-0.84, -0.33, 1.64], [-0.42, 1.21, 2.42], [3.32, 0.37, 0.62], [4.47, -1.6, -0.35], [3.15, -3.57, -1.08], [0.69, -3.54, -0.85], [-0.45, -1.57, 0.06]]}

# CC#CCOC(=O)/C=C/OC

{"atoms": ["C", "C", "C", "C", "O", "C", "O", "C", "C", "O", "C", "H", "H", "H", "H", "H", "H", "H", "H", "H", "H"],
 "positions": [[-3.28, -0.67, -3.81], [-2.41, -1.05, -2.7], [-1.7, -1.35, -1.78], [-0.84, -1.75, -0.67], [-0.21, -0.57, -0.15], [0.61, -0.81, 0.9], [0.79, -1.92, 1.35], [1.22, 0.43, 1.38], [2.06, 0.36, 2.42], [2.71, 1.36, 3.01], [2.49, 2.66, 2.47], [-4.1, -1.38, -3.91], [-3.7, 0.32, -3.65], [-2.72, -0.66, -4.75], [-1.41, -2.23, 0.12], [-0.07, -2.45, -1.0], [0.96, 1.35, 0.87], [2.28, -0.59, 2.88], [3.09, 3.34, 3.06], [1.43, 2.92, 2.55], [2.8, 2.69, 1.43]]}